Bond dissociation enthalpy by substituent (calculated, isolated molecules, 298.15 K, ±0.02 eV)

substituent	molecule	product	bond dissociation enthalpy (eV)
H	COC(=O)C(C)C#N	COC(=O)[C](C)C#N + [H]	3.748
hydroxymethyl	COC(=O)C(C#N)CCO	COC(=O)[C](C#N)CCO + [H]	3.766
4-fluorophenyl	COC(=O)C(C#N)Cc1ccc(F)cc1	COC(=O)[C](C#N)Cc1ccc(F)cc1 + [H]	3.782
2-furyl	COC(=O)C(C#N)Cc1ccco1	COC(=O)[C](C#N)Cc1ccco1 + [H]	3.817
ethynyl	C#CCC(C#N)C(=O)OC	C#CC[C](C#N)C(=O)OC + [H]	3.817
methoxy	COCC(C#N)C(=O)OC	COC[C](C#N)C(=O)OC + [H]	3.889
acetamido	COC(=O)C(C#N)CNC(C)=O	COC(=O)[C](C#N)CNC(C)=O + [H]	3.919

substituent	molecule	product	bond dissociation enthalpy (eV)
vinyl	C=CC(C)(C)CC=O	C=C[C](C)CC=O + [CH3]	3.158
dimethylamino	CN(C)C(C)(C)CC=O	C[C](CC=O)N(C)C + [CH3]	3.449
amino	CC(C)(N)CC=O	[CH3] + C[C](N)CC=O	3.539
carbamoyl	CC(C)(CC=O)C(N)=O	[CH3] + C[C](CC=O)C(N)=O	3.554
mercapto	CC(C)(S)CC=O	[CH3] + C[C](S)CC=O	3.580
cyclopropyl	CC(C)(CC=O)C1CC1	[CH3] + C[C](CC=O)C1CC1	3.643
methoxy	COC(C)(C)CC=O	CO[C](C)CC=O + [CH3]	3.677
methyl	CC(C)(C)CC=O	[CH3] + C[C](C)CC=O	3.737
bromo	CC(C)(Br)CC=O	[CH3] + C[C](Br)CC=O	3.821
acetoxy	CC(=O)OC(C)(C)CC=O	C[C](CC=O)OC(C)=O + [CH3]	3.836
trifluoromethyl	CC(C)(CC=O)C(F)(F)F	[CH3] + C[C](CC=O)C(F)(F)F	3.869
fluoro	CC(C)(F)CC=O	[CH3] + C[C](F)CC=O	3.963

substituent	molecule	product	bond dissociation enthalpy (eV)
propynyl	CC#CC=C=CCN(C)C	CC#CC=C=C[CH]N(C)C + [H]	3.554
isopropyl	CC(C)C=C=CCN(C)C	CC(C)C=C=C[CH]N(C)C + [H]	3.557
H	C=C=CCN(C)C	C=C=C[CH]N(C)C + [H]	3.562
tert-butyl	CN(C)CC=C=CC(C)(C)C	CN(C)[CH]C=C=CC(C)(C)C + [H]	3.567
silyl	CN(C)CC=C=C[SiH3]	CN(C)[CH]C=C=C[SiH3] + [H]	3.573
2-hydroxyethyl	CN(C)CC=C=CCCO	CN(C)[CH]C=C=CCCO + [H]	3.613